**Conformers (computed, isolated molecules, atoms numbered as in the SMILES, hydrogens last, ±0.4 kJ/mol)**

C=C[C@]1(OC)CC[C@@H](SC)CC[C@H]2C[C@@H](N)CC[C@]21CN

conformer,shape,relative energy (kJ/mol)
1,C1-C2-C3-O4 -22°; C2-C3-O4-C5 -64°; C7-C8-S9-C10 -73°; C14-C15-N16-H44 -48°; C18-C19-C20-N21 178°; C12 on C13 axial; N16 on C15 axial; C20 on C19 axial; C3 on C19 equatorial,0.0
2,C1-C2-C3-O4 -21°; C2-C3-O4-C5 -65°; C7-C8-S9-C10 59°; C14-C15-N16-H44 -178°; C18-C19-C20-N21 -72°; C12 on C13 equatorial; N16 on C15 equatorial; C20 on C19 equatorial; C3 on C19 axial,1.1
3,C1-C2-C3-O4 126°; C2-C3-O4-C5 -56°; C7-C8-S9-C10 -72°; C14-C15-N16-H44 79°; C18-C19-C20-N21 177°; C12 on C13 axial; N16 on C15 axial; C20 on C19 axial; C3 on C19 equatorial,1.6
4,C1-C2-C3-O4 135°; C2-C3-O4-C5 -58°; C7-C8-S9-C10 -175°; C14-C15-N16-H44 -63°; C18-C19-C20-N21 35°; C12 on C13 equatorial; N16 on C15 equatorial; C20 on C19 equatorial; C3 on C19 axial,3.4
5,C1-C2-C3-O4 -21°; C2-C3-O4-C5 -65°; C7-C8-S9-C10 -177°; C14-C15-N16-H44 -64°; C18-C19-C20-N21 30°; C12 on C13 equatorial; N16 on C15 equatorial; C20 on C19 equatorial; C3 on C19 axial,8.1

C=C[C@]1(OC)CC[C@@H](SC)CC[C@H]2C[C@@H](N)CC[C@@]21CN

conformer,shape,relative energy (kJ/mol)
1,C1-C2-C3-O4 136°; C2-C3-O4-C5 -57°; C7-C8-S9-C10 -73°; C14-C15-N16-H44 61°; C18-C19-C20-N21 -64°; C12 on C13 equatorial; N16 on C15 equatorial; C20 on C19 axial; C3 on C19 equatorial,0.0
2,C1-C2-C3-O4 131°; C2-C3-O4-C5 -57°; C7-C8-S9-C10 -73°; C14-C15-N16-H44 63°; C18-C19-C20-N21 -65°; C12 on C13 equatorial; N16 on C15 equatorial; C20 on C19 axial; C3 on C19 equatorial,1.0
3,C1-C2-C3-O4 135°; C2-C3-O4-C5 -56°; C7-C8-S9-C10 -179°; C14-C15-N16-H44 -178°; C18-C19-C20-N21 -64°; C12 on C13 equatorial; N16 on C15 equatorial; C20 on C19 axial; C3 on C19 equatorial,1.9
4,C1-C2-C3-O4 -14°; C2-C3-O4-C5 -64°; C7-C8-S9-C10 -179°; C14-C15-N16-H44 -56°; C18-C19-C20-N21 -62°; C12 on C13 equatorial; N16 on C15 equatorial; C20 on C19 axial; C3 on C19 equatorial,7.5
5,C1-C2-C3-O4 131°; C2-C3-O4-C5 -55°; C7-C8-S9-C10 -73°; C14-C15-N16-H44 -177°; C18-C19-C20-N21 51°; C12 on C13 equatorial; N16 on C15 equatorial; C20 on C19 axial; C3 on C19 equatorial,14.2